Bond dissociation enthalpies (computed, isolated molecules, 298.15 K, ±0.5 kcal/mol):

**Cc1ccc(-c2nccc(S)n2)cc1**

bond: radicals formed | bond dissociation enthalpy (kcal/mol)
- C-C: [CH3] + Sc1ccnc(-c2cc[c]cc2)n1 | 103.6
- C-C: Cc1cc[c]cc1 + Sc1ccn[c]n1 | 118.4
- C-S: Cc1ccc(-c2n[c]ccn2)cc1 + [SH] | 84.6
- C-H: [CH2]c1ccc(-c2nccc(S)n2)cc1 + [H] | 88.4
- C-H: Cc1[c]cc(-c2nccc(S)n2)cc1 + [H] | 112.6
- C-H: Cc1c[c]c(-c2nccc(S)n2)cc1 + [H] | 113.9
- C-H: Cc1ccc(-c2n[c]cc(S)n2)cc1 + [H] | 106.5
- C-H: Cc1ccc(-c2nc[c]c(S)n2)cc1 + [H] | 115.2
- S-H: Cc1ccc(-c2nccc([S])n2)cc1 + [H] | 88.9

**Cc1nccc(Br)n1**

- C-C: [CH3] + Brc1ccn[c]n1 | 103.7
- C-Br: Cc1n[c]ccn1 + [Br] | 76.5
- C-H: [CH2]c1nccc(Br)n1 + [H] | 92.4
- C-H: Cc1n[c]cc(Br)n1 + [H] | 106.9
- C-H: Cc1nc[c]c(Br)n1 + [H] | 115.8